**Heats of reaction, computed (gas phase, 298.15 K, ±0.03 eV)**

| reaction | type | ΔH (eV) | Gibbs energy of reaction (eV) | log10 K |
| --- | --- | --- | --- | --- |
| neopentane (CC(C)(C)C) + CNCO → CC(C)(C)CNCO + methane (C) | reverse of the exchange of groups with methane | -0.173 | -0.147 | 2.5 |
| CC(C)(CCl)CNCS(C)(=O)=O + hydrogen chloride (Cl) → CC(C)(C)CNCS(C)(=O)=O + chlorine (ClCl) | reverse of the chlorination of a saturated carbon | 1.252 | 1.216 | -20.6 |
| CC(C)(C)C(Cl)NC[N+](=O)[O-] + hydrogen chloride (Cl) → CC(C)(C)CNC[N+](=O)[O-] + chlorine (ClCl) | reverse of the chlorination of a saturated carbon | 1.350 | 1.324 | -22.4 |
| CC(C)(Cl)CNCBr + hydrogen chloride (Cl) → CC(C)CNCBr + chlorine (ClCl) | reverse of the chlorination of a saturated carbon | 1.403 | 1.356 | -22.9 |
| CNCC(C)C + carbon dioxide (O=C=O) → CC(C)CNCC(=O)O | reverse of the loss of carbon dioxide | 0.231 | 0.715 | -12.1 |
| CC(C)C(Cl)NCC(C)(C)C + hydrogen chloride (Cl) → CC(C)CNCC(C)(C)C + chlorine (ClCl) | reverse of the chlorination of a saturated carbon | 1.615 | 1.577 | -26.7 |